Bonds broken and formed, calculated (gas phase, 298.15 K, bond dissociation enthalpies in kcal/mol, ±0.5 kcal/mol)

CC(CF)C[N+](=O)[O-] + hydrogen bromide, Br -> CC(Br)C[N+](=O)[O-] + fluoromethane, CF
Broken: C-C in CC(CF)C[N+](=O)[O-] 90.3, Br-H in hydrogen bromide, Br 87.2
Formed: C-Br in CC(Br)C[N+](=O)[O-] 68.9, C-H in fluoromethane, CF 101.0
ΔH = 177.5 - 169.9 = 7.6 kcal/mol